Conformers of N#CCC(=O)O/N=C\C(F)F (calculated, gas phase, atoms numbered as in the SMILES, hydrogens last, ±0.1 kcal/mol)

{"conformer": "1", "shape": "C2-C3-C4-O5 157°; C3-C4-O6-N7 -178°; C4-O6-N7-C8 -174°; N7-C8-C9-F10 150°", "delta_e_kcal_per_mol": 0.00}
{"conformer": "2", "shape": "C2-C3-C4-O5 115°; C3-C4-O6-N7 -5°; C4-O6-N7-C8 176°; N7-C8-C9-F10 -134°", "delta_e_kcal_per_mol": 0.66}
{"conformer": "3", "shape": "C2-C3-C4-O5 1°; C3-C4-O6-N7 0°; C4-O6-N7-C8 -180°; N7-C8-C9-F10 121°", "delta_e_kcal_per_mol": 0.80}
{"conformer": "4", "shape": "C2-C3-C4-O5 0°; C3-C4-O6-N7 179°; C4-O6-N7-C8 179°; N7-C8-C9-F10 122°", "delta_e_kcal_per_mol": 1.50}